# Conformers of C#C[C@@H]1NC[C@H](COc2cnsc2)CCC[C@H]1N(C)C, calculated (gas phase, atoms numbered as in the SMILES, hydrogens last, ±0.004 eV)

{"conformer": "1", "shape": "C5-C6-C7-O8 175°; C6-C7-O8-C9 -77°; C7-O8-C9-C10 176°; C16-C17-N18-C19 -78°", "energy_above_the_lowest_ev": 0.000}
{"conformer": "2", "shape": "C5-C6-C7-O8 61°; C6-C7-O8-C9 180°; C7-O8-C9-C10 0°; C16-C17-N18-C19 -78°", "energy_above_the_lowest_ev": 0.016}
{"conformer": "3", "shape": "C5-C6-C7-O8 60°; C6-C7-O8-C9 67°; C7-O8-C9-C10 18°; C16-C17-N18-C19 53°", "energy_above_the_lowest_ev": 0.034}
{"conformer": "4", "shape": "C5-C6-C7-O8 55°; C6-C7-O8-C9 -179°; C7-O8-C9-C10 2°; C16-C17-N18-C19 47°", "energy_above_the_lowest_ev": 0.043}
{"conformer": "5", "shape": "C5-C6-C7-O8 169°; C6-C7-O8-C9 -78°; C7-O8-C9-C10 176°; C16-C17-N18-C19 48°", "energy_above_the_lowest_ev": 0.051}